Heats of reaction (computed, gas phase, 298.15 K, ±0.9 kcal/mol)

reaction: type | ΔH (kcal/mol) | Gibbs energy of reaction (kcal/mol) | log10 K
CC(=O)Oc1cccc(C(=O)NCC(C)(C)C)c1 + water, O -> CC(=O)Oc1cccc(C(=O)O)c1 + CC(C)(C)CN: hydrolysis of the C(=O)-N bond | 7.4 | 5.2 | -3.8
C=CCC(Cl)CCc1ccccc1 + hydrogen chloride, Cl -> ClCCCC(Cl)CCc1ccccc1: addition of hydrogen chloride to the C=C bond | -14.0 | -3.3 | 2.5